**Computed enthalpies of isomers of C5H10O2Si (gas phase, 298.15 K, from a machine-learned potential, ±1.5 kJ/mol)**

isomer                    relative enthalpy (kJ/mol)
O=C(O)C/C=C/C[SiH3]       0
CC(=O)O/C=C\C[SiH3]       28
COC(=O)/C(C)=C\[SiH3]     29
COC(=O)/C=C/C[SiH3]       34
C/C=C/C(=O)OC[SiH3]       46
O=C(/C=C\CO)C[SiH3]       80
O=C[C@@H]([SiH3])/C=C/CO  110
CO[C@@H](C=O)/C=C/[SiH3]  156